Isomers of C6H10OSi, calculated (isolated molecules, 298.15 K, ±0.8 kJ/mol)

isomer	enthalpy above the lowest of these (kJ/mol)
C=CCC(=O)/C=C/[SiH3]	4
C=CCC(=O)/C=C\[SiH3]	0